Calculated isomers (gas phase, 298.15 K)

**C8H9F3 (±0.009 eV)**

isomer: enthalpy above the lowest of these (eV)
C#C[C@H]1CCC[C@@H]1C(F)(F)F: 0.000
C#C[C@H]1CCC[C@H]1C(F)(F)F: 0.097

**C8H7NO2 (±0.009 eV)**

C=C/C=C(\C#N)C(=O)[C@H]1CO1: 0.000
C=C/C=C(/C#N)C(=O)[C@H]1CO1: 0.109

**C12H19N5O3 (±0.04 eV)**

O=C(CNC(=O)Nc1ncon1)NC1CCCCCC1: 0.000
O=C(Nc1cccnn1)N[C@]1(CCO)CCN[C@@H](O)C1: 0.516
CO[C@H]1[C@H]2CCC[C@H]2[C@@H](C(N)=O)[C@@H]1OCc1nnn[nH]1: 1.364
COC(=O)n1cncc1[C@H](N)N(/C=N/O)C1CCCC1: 1.907
C[C@H]1N[C@H](C(=O)[C@H](O)c2ccnnc2)CC[C@@H](NN)O1: 2.684
O=[N+]([O-])c1nnc(C[C@H]2NCN[C@H]3CCCCC[C@H]23)o1: 4.380

**C12H21NS (±0.01 eV)**

C1CC[C@H]2S[C@H]3NCCC[C@H]3C[C@H]2C1: 0.000
C1CC[C@H]2S[C@H]3NCCC[C@@H]3C[C@@H]2C1: 0.095
C1CC[C@H]2S[C@H]3NCCC[C@H]3C[C@@H]2C1: 0.178
C1CC[C@H]2S[C@H]3NCCC[C@@H]3C[C@H]2C1: 0.199

**C15H11N3O3 (±0.013 eV)**

C#C[C@]1(C(=O)c2ccccc2)C[C@@H]1OC(=O)n1nccn1: 0.000
C#C[C@]1(C(=O)c2ccccc2)C[C@H]1OC(=O)n1nccn1: 0.065

**C8H9FN2O3 (±0.03 eV)**

O=C(O)[C@H]1CCCc2onnc2[C@H]1F: 0.000
N[C@](O)(Cc1ccc(F)cc1)[N+](=O)[O-]: 1.236
O=C[C@]1(F)CCN[C@@H]1Oc1cnoc1: 1.722

**C7H16NOPS (±0.009 eV)**

CO/C(CSC)=N/CP(C)C: 0.000
CO/C(CSC)=N\CP(C)C: 0.152

**C9H18O2Si (±0.01 eV)**

C[Si](C)(C)[C@H](CC=O)C[C@H]1CO1: 0.000
C[Si](C)(C)[C@H](CC=O)C[C@@H]1CO1: 0.038